## Electron affinities of radicals (calculated, isolated molecules, 298.15 K, ±2 kJ/mol)

radical,anion,electron affinity (kJ/mol)
CC(C)N1CCC(C[NH])C1,CC(C)N1CCC(C[NH-])C1,84